## Acidities (calculated, isolated molecules, 298.15 K, from a machine-learned potential, ±0.03 eV)

### CC(=O)COC(=O)c1cccc(OC(C)=O)c1

ion formed	atom	deprotonation enthalpy (eV)
[CH2-]C(=O)Oc1cccc(C(=O)OCC(C)=O)c1	C	15.351
CC(=O)[CH-]OC(=O)c1cccc(OC(C)=O)c1	C	15.384
[CH2-]C(=O)COC(=O)c1cccc(OC(C)=O)c1	C	15.554

### CC(=O)COC(=O)c1cccc(S(C)(=O)=O)c1

ion formed	atom	deprotonation enthalpy (eV)
CC(=O)[CH-]OC(=O)c1cccc(S(C)(=O)=O)c1	C	15.216
[CH2-]C(=O)COC(=O)c1cccc(S(C)(=O)=O)c1	C	15.337
[CH2-]S(=O)(=O)c1cccc(C(=O)OCC(C)=O)c1	C	15.519

### CC(=O)COC(=O)c1cccc(S)c1

ion formed	atom	deprotonation enthalpy (eV)
CC(=O)COC(=O)c1cccc([S-])c1	S	14.339
CC(=O)[CH-]OC(=O)c1cccc(S)c1	C	15.348
[CH2-]C(=O)COC(=O)c1cccc(S)c1	C	15.522

### CC(=O)COC(=O)c1cccc([N+](=O)[O-])c1

ion formed	atom	deprotonation enthalpy (eV)
CC(=O)[CH-]OC(=O)c1cccc([N+](=O)[O-])c1	C	15.176
[CH2-]C(=O)COC(=O)c1cccc([N+](=O)[O-])c1	C	15.383

### CC(=O)COC(=O)c1ccccc1

ion formed	atom	deprotonation enthalpy (eV)
CC(=O)[CH-]OC(=O)c1ccccc1	C	15.450
[CH2-]C(=O)COC(=O)c1ccccc1	C	15.606

### CC(=O)NCOC(=O)c1cccc(C#N)c1

ion formed	atom	deprotonation enthalpy (eV)
CC(=O)[N-]COC(=O)c1cccc(C#N)c1	N	15.030
[CH2-]C(=O)NCOC(=O)c1cccc(C#N)c1	C	15.723

### CC(=O)NCOC(=O)c1cccc(C(=O)O)c1

ion formed	atom	deprotonation enthalpy (eV)
CC(=O)NCOC(=O)c1cccc(C(=O)[O-])c1	O	14.494
CC(=O)[N-]COC(=O)c1cccc(C(=O)O)c1	N	15.140
[CH2-]C(=O)NCOC(=O)c1cccc(C(=O)O)c1	C	15.903

### CC(=O)NCOC(=O)c1cccc(C(N)=O)c1

ion formed	atom	deprotonation enthalpy (eV)
CC(=O)[N-]COC(=O)c1cccc(C(N)=O)c1	N	14.783
CC(=O)NCOC(=O)c1cccc(C([NH-])=O)c1	N	15.119
[CH2-]C(=O)NCOC(=O)c1cccc(C(N)=O)c1	C	15.376

### CC(=O)NCOC(=O)c1cccc(C)c1

ion formed	atom	deprotonation enthalpy (eV)
CC(=O)[N-]COC(=O)c1cccc(C)c1	N	15.297
[CH2-]C(=O)NCOC(=O)c1cccc(C)c1	C	15.997

### CC(=O)NCOC(=O)c1cccc(C2CC2)c1

ion formed	atom	deprotonation enthalpy (eV)
CC(=O)[N-]COC(=O)c1cccc(C2CC2)c1	N	15.340
[CH2-]C(=O)NCOC(=O)c1cccc(C2CC2)c1	C	15.895

### CC(=O)NCOC(=O)c1cccc(Cl)c1

ion formed	atom	deprotonation enthalpy (eV)
CC(=O)[N-]COC(=O)c1cccc(Cl)c1	N	15.167
[CH2-]C(=O)NCOC(=O)c1cccc(Cl)c1	C	15.874

### CC(=O)NCOC(=O)c1cccc(F)c1

ion formed	atom	deprotonation enthalpy (eV)
CC(=O)[N-]COC(=O)c1cccc(F)c1	N	15.187
[CH2-]C(=O)NCOC(=O)c1cccc(F)c1	C	15.891